# Electron affinities of radicals, computed (gas phase, 298.15 K, ±0.03 eV)

{"radical": "COC(=O)[C](NC(=O)c1ccccc1)OC(C)=O", "anion": "COC(=O)[C-](NC(=O)c1ccccc1)OC(C)=O", "electron_affinity_ev": 1.999}
{"radical": "COC(=O)C([N]C(=O)c1ccccc1)OC(C)=O", "anion": "COC(=O)C([N-]C(=O)c1ccccc1)OC(C)=O", "electron_affinity_ev": 3.504}
{"radical": "[CH2]C(=O)OC(NC(=O)c1ccccc1)C(=O)OC", "anion": "[CH2-]C(=O)OC(NC(=O)c1ccccc1)C(=O)OC", "electron_affinity_ev": 2.480}
{"radical": "COC(=O)[C](NC(=O)c1ccccc1)S(C)(=O)=O", "anion": "COC(=O)[C-](NC(=O)c1ccccc1)S(C)(=O)=O", "electron_affinity_ev": 2.837}
{"radical": "COC(=O)C([N]C(=O)c1ccccc1)S(C)(=O)=O", "anion": "COC(=O)C([N-]C(=O)c1ccccc1)S(C)(=O)=O", "electron_affinity_ev": 3.754}
{"radical": "[CH2]S(=O)(=O)C(NC(=O)c1ccccc1)C(=O)OC", "anion": "[CH2-]S(=O)(=O)C(NC(=O)c1ccccc1)C(=O)OC", "electron_affinity_ev": 2.800}
{"radical": "COC(=O)[C](O)NC(=O)c1ccccc1", "anion": "COC(=O)[C-](O)NC(=O)c1ccccc1", "electron_affinity_ev": 1.481}
{"radical": "COC(=O)C([O])NC(=O)c1ccccc1", "anion": "COC(=O)C([O-])NC(=O)c1ccccc1", "electron_affinity_ev": 3.120}
{"radical": "COC(=O)C(O)[N]C(=O)c1ccccc1", "anion": "COC(=O)C(O)[N-]C(=O)c1ccccc1", "electron_affinity_ev": 3.458}
{"radical": "COC(=O)[C](S)NC(=O)c1ccccc1", "anion": "COC(=O)[C-](S)NC(=O)c1ccccc1", "electron_affinity_ev": 1.818}
{"radical": "COC(=O)C([S])NC(=O)c1ccccc1", "anion": "COC(=O)C([S-])NC(=O)c1ccccc1", "electron_affinity_ev": 2.917}
{"radical": "COC(=O)C(S)[N]C(=O)c1ccccc1", "anion": "COC(=O)C(S)[N-]C(=O)c1ccccc1", "electron_affinity_ev": 3.460}
{"radical": "COC(=O)[CH]NC(=O)c1ccccc1", "anion": "COC(=O)[CH-]NC(=O)c1ccccc1", "electron_affinity_ev": 1.783}
{"radical": "COC(=O)C[N]C(=O)c1ccccc1", "anion": "COC(=O)C[N-]C(=O)c1ccccc1", "electron_affinity_ev": 3.176}
{"radical": "CO[C](C#N)NC(=O)c1ccccc1", "anion": "CO[C-](C#N)NC(=O)c1ccccc1", "electron_affinity_ev": 1.779}
{"radical": "COC(C#N)[N]C(=O)c1ccccc1", "anion": "COC(C#N)[N-]C(=O)c1ccccc1", "electron_affinity_ev": 3.776}
{"radical": "CO[C](C=O)NC(=O)c1ccccc1", "anion": "CO[C-](C=O)NC(=O)c1ccccc1", "electron_affinity_ev": 1.860}
{"radical": "COC(C=O)[N]C(=O)c1ccccc1", "anion": "COC(C=O)[N-]C(=O)c1ccccc1", "electron_affinity_ev": 3.459}
{"radical": "COC(C[O])NC(=O)c1ccccc1", "anion": "COC(C[O-])NC(=O)c1ccccc1", "electron_affinity_ev": 2.613}
{"radical": "COC(CO)[N]C(=O)c1ccccc1", "anion": "COC(CO)[N-]C(=O)c1ccccc1", "electron_affinity_ev": 3.493}